## Computed vibrations (gas phase, harmonic)

### COC(=O)[C@@]12C[C@@H]1[C@H]([C@H](O)[C@@H]1N[C@H]3[C@H](CCC[C@@H]3S)C[C@@H]1N)CS2, C17H28N2O3S2

Harmonic vibrations (cm^-1): 18, 26, 35, 49, 75, 95, 108, 113, 122, 134, 152, 166, 171, 178, 189, 194, 219, 226, 263, 273, 284, 301, 309, 320, 336, 341, 370, 374, 388, 392, 425, 440, 451, 474, 532, 535, 556, 586, 620, 654, 682, 717, 740, 762, 765, 794, 807, 818, 824, 843, 854, 887, 892, 906, 910, 916, 926, 931, 951, 957, 980, 990, 1002, 1013, 1018, 1039, 1049, 1063, 1070, 1086, 1095, 1106, 1114, 1119, 1125, 1148, 1152, 1161, 1169, 1179, 1183, 1186, 1196, 1217, 1227, 1236, 1240, 1245, 1253, 1280, 1291, 1299, 1308, 1318, 1322, 1339, 1343, 1351, 1368, 1375, 1377, 1378, 1390, 1390, 1396, 1406, 1409, 1414, 1421, 1435, 1476, 1481, 1482, 1486, 1493, 1496, 1499, 1503, 1508, 1518, 1657, 1776, 2705, 2983, 2996, 3012, 3014, 3023, 3029, 3032, 3032, 3045, 3054, 3056, 3066, 3071, 3076, 3084, 3088, 3089, 3116, 3148, 3149, 3178, 3182, 3245, 3474, 3493, 3577, 3825
Zero-point energy: 12.142 eV
Entropy at 298.15 K (vibrations below 60 cm^-1 counted as 60): 682.9 J/(mol K)
Rotational constants (GHz): 0.365, 0.094, 0.085

### COC(=O)[C@@]12C[C@@H]1C[C@@H](Br)[C@H]2NC(C)=O, C10H14BrNO3

Harmonic vibrations (cm^-1): 33, 43, 50, 64, 92, 103, 120, 156, 170, 176, 203, 259, 275, 291, 363, 375, 440, 461, 497, 536, 546, 553, 647, 699, 708, 744, 764, 815, 848, 864, 918, 937, 965, 989, 1004, 1018, 1027, 1050, 1063, 1067, 1089, 1120, 1178, 1186, 1203, 1223, 1227, 1247, 1251, 1257, 1295, 1329, 1331, 1362, 1391, 1408, 1414, 1481, 1482, 1484, 1492, 1496, 1497, 1509, 1552, 1730, 1764, 3026, 3042, 3059, 3069, 3134, 3138, 3144, 3149, 3153, 3157, 3183, 3208, 3242, 3594
Zero-point energy: 6.400 eV
Entropy at 298.15 K (vibrations below 60 cm^-1 counted as 60): 532.6 J/(mol K)
Rotational constants (GHz): 0.559, 0.379, 0.325

### COC(=O)[C@@]12C[C@@H]1C[C@H](Br)[C@H]2NC(C)=O, C10H14BrNO3

Harmonic vibrations (cm^-1): 30, 41, 56, 80, 84, 96, 123, 143, 166, 192, 212, 243, 289, 307, 333, 357, 406, 436, 473, 524, 584, 605, 641, 684, 722, 753, 770, 808, 848, 901, 921, 936, 957, 1000, 1016, 1029, 1041, 1060, 1067, 1088, 1092, 1105, 1140, 1186, 1191, 1210, 1223, 1237, 1264, 1274, 1303, 1323, 1344, 1363, 1387, 1407, 1415, 1480, 1482, 1487, 1494, 1497, 1498, 1509, 1536, 1749, 1757, 3053, 3058, 3064, 3068, 3114, 3139, 3152, 3154, 3166, 3180, 3183, 3196, 3263, 3573
Zero-point energy: 6.406 eV
Entropy at 298.15 K (vibrations below 60 cm^-1 counted as 60): 534.4 J/(mol K)
Rotational constants (GHz): 0.578, 0.347, 0.238

### COC(=O)[C@@]12C[C@@H]1CC[C@H](Cc1cccc3ccccc13)N2, C19H21NO2

Harmonic vibrations (cm^-1): 16, 30, 44, 56, 69, 115, 141, 149, 158, 176, 191, 221, 237, 270, 297, 330, 339, 367, 409, 438, 442, 454, 473, 482, 493, 508, 518, 558, 578, 604, 657, 673, 722, 728, 743, 767, 788, 794, 804, 810, 818, 867, 880, 886, 909, 916, 924, 933, 963, 971, 972, 989, 997, 1013, 1030, 1038, 1056, 1063, 1081, 1099, 1109, 1128, 1145, 1157, 1162, 1179, 1185, 1187, 1195, 1205, 1228, 1228, 1244, 1256, 1265, 1286, 1309, 1316, 1342, 1357, 1378, 1381, 1389, 1393, 1410, 1427, 1429, 1472, 1477, 1479, 1485, 1493, 1496, 1498, 1501, 1508, 1523, 1553, 1628, 1639, 1671, 1780, 2934, 3030, 3034, 3044, 3066, 3072, 3085, 3094, 3144, 3149, 3171, 3172, 3174, 3179, 3179, 3185, 3199, 3200, 3208, 3247, 3551
Zero-point energy: 9.898 eV
Entropy at 298.15 K (vibrations below 60 cm^-1 counted as 60): 583.8 J/(mol K)
Rotational constants (GHz): 0.433, 0.200, 0.177